## Electron affinities of radicals, computed (isolated molecules, 298.15 K, ±3 kJ/mol)

radical,anion,electron affinity (kJ/mol)
CN(C([S])=Cn1cccn1)c1ccc(C(F)F)cc1,CN(C([S-])=Cn1cccn1)c1ccc(C(F)F)cc1,277